Computed reaction enthalpies from bond strengths (isolated molecules, 298.15 K, bond dissociation enthalpies in kJ/mol, from a machine-learned potential, ±2 kJ/mol):

C#CC(N)C(=O)OCS + CCl -> CS + C#CC(N)C(=O)OCCl
Broken: S-C in C#CC(N)C(=O)OCS 312.8, C-Cl in CCl 349.7
Formed: S-C in CS 311.1, C-Cl in C#CC(N)C(=O)OCCl 344.4
ΔH = 662.5 - 655.5 = 7.0 kJ/mol